Tautomers, calculated (gas phase, 298.15 K, machine-learned potential, ±0.3 kcal/mol):

{"tautomer_a": "C#CCC(=O)ON=C", "tautomer_b": "C#CC=C(O)ON=C", "delta_h_a_to_b_kcal_per_mol": 13.3, "delta_g_a_to_b_kcal_per_mol": 13.5, "b_at_equilibrium": "<1"}
{"tautomer_a": "O=C(O)CSCF", "tautomer_b": "OC(O)=CSCF", "delta_h_a_to_b_kcal_per_mol": 19.5, "delta_g_a_to_b_kcal_per_mol": 19.6, "b_at_equilibrium": "<1"}